Computed geometry of C=Cc1ccc(Br)cn1, C7H6BrN (gas phase, Å, at the energy minimum)

15
C=Cc1ccc(Br)cn1
H 0.29 -1.41 2.46
C 0.28 -0.44 -1.21
C 0.72 -1.71 -0.88
C -0.14 0.43 -0.20
C 0.73 -2.06 0.46
C -1.04 2.67 0.36
C -0.61 1.78 -0.54
N -0.13 0.07 1.10
C 0.29 -1.15 1.41
H -1.37 3.65 0.05
H -0.60 2.03 -1.59
H 1.06 -2.40 -1.63
H -1.05 2.42 1.41
H 0.26 -0.11 -2.24
Br 1.31 -3.77 1.01

Rotational constants (GHz): 4.952, 0.484, 0.441